# Electron affinities of radicals, computed (gas phase, 298.15 K, from a machine-learned potential, ±0.6 kcal/mol)

| radical | anion | electron affinity (kcal/mol) |
| --- | --- | --- |
| CCCC(C)(N[NH])c1nnc(NC)s1 | CCCC(C)(N[NH-])c1nnc(NC)s1 | 14.6 |
| CCCC(C)([N]N)c1nnc(NC)s1 | CCCC(C)([N-]N)c1nnc(NC)s1 | 18.8 |
| CCCC1(NC(=O)c2ncon2)CC(C(CC)CO)CCC[N]1 | CCCC1(NC(=O)c2ncon2)CC(C(CC)CO)CCC[N-]1 | 37.0 |
| [CH2]C(=O)NC1CCCSCN1C(CCl)CCC | [CH2-]C(=O)NC1CCCSCN1C(CCl)CCC | 44.0 |
| CCCC(C)(NN)c1nnc([N]C)s1 | CCCC(C)(NN)c1nnc([N-]C)s1 | 56.9 |
| CCCC(CCl)N1CSCCCC1[N]C(C)=O | CCCC(CCl)N1CSCCCC1[N-]C(C)=O | 70.3 |
| CCCC1([N]C(=O)c2ncon2)CC(C(CC)CO)CCCN1 | CCCC1([N-]C(=O)c2ncon2)CC(C(CC)CO)CCCN1 | 77.3 |